Acidities of N#CCC(=O)C1CO1 (computed, isolated molecules, 298.15 K, ±0.02 eV)

ion formed,atom,deprotonation enthalpy (eV)
N#C[CH-]C(=O)C1CO1,C,14.387
N#CCC(=O)[C-]1CO1,C,15.774